## Tautomeric equilibria (computed, gas phase, 298.15 K, ±3 kJ/mol)

{"tautomer_a": "CC(C)=C1CC=C2C=CC(=N)C=C2N1", "tautomer_b": "CC(C)c1ccc2ccc(N)cc2n1", "delta_h_a_to_b_kj_per_mol": -163.2, "delta_g_a_to_b_kj_per_mol": -158.8}
{"tautomer_a": "CC(C)C1=NC2=CC(=N)C=CC2=CC1", "tautomer_b": "CC(C)c1ccc2ccc(N)cc2n1", "delta_h_a_to_b_kj_per_mol": -142.2, "delta_g_a_to_b_kj_per_mol": -140.8}
{"tautomer_a": "CC(C)=C1C=Cc2ccc(N)cc2N1", "tautomer_b": "CC(C)c1ccc2ccc(N)cc2n1", "delta_h_a_to_b_kj_per_mol": -64.3, "delta_g_a_to_b_kj_per_mol": -60.2}
{"tautomer_a": "CC(C)=C1CC=c2ccc(N)cc2=N1", "tautomer_b": "CC(C)c1ccc2ccc(N)cc2n1", "delta_h_a_to_b_kj_per_mol": -160.2, "delta_g_a_to_b_kj_per_mol": -154.4}